Proton affinities (calculated, isolated molecules, 298.15 K, ±0.5 kcal/mol)

**Cn1ncc(N)n1**

| ion formed | atom | proton affinity (kcal/mol) |
| --- | --- | --- |
| Cn1ncc(N)[nH+]1 | N | 211.3 |
| Cn1ncc([NH3+])n1 | N | 204.8 |

**C=CC(CN)CC(N)=O**

| ion formed | atom | proton affinity (kcal/mol) |
| --- | --- | --- |
| C=CC(C[NH3+])CC(N)=O | N | 236.0 |

**CCCC=NCC(N)=O**

| ion formed | atom | proton affinity (kcal/mol) |
| --- | --- | --- |
| CCCC=[NH+]CC(N)=O | N | 226.3 |
| CCCC=NCC(N)=[OH+] | O | 217.6 |

**N#CCC(N)CCO**

| ion formed | atom | proton affinity (kcal/mol) |
| --- | --- | --- |
| N#CCC([NH3+])CCO | N | 221.0 |
| [NH+]#CCC(N)CCO | N | 192.6 |

**CC(C)(C)c1nnns1**

| ion formed | atom | proton affinity (kcal/mol) |
| --- | --- | --- |
| CC(C)(C)c1[nH+]nns1 | N | 207.2 |
| CC(C)(C)c1n[nH+]ns1 | N | 204.4 |
| CC(C)(C)c1nn[nH+]s1 | N | 196.8 |

**O=CC(=O)Br**

| ion formed | atom | proton affinity (kcal/mol) |
| --- | --- | --- |
| O=CC(=[OH+])Br | O | 168.5 |
| O=C(Br)C=[OH+] | O | 165.7 |